**Heats of reaction (calculated, gas phase, 298.15 K, from a machine-learned potential, ±3 kJ/mol)**

reaction	reaction enthalpy (kJ/mol)
CC(C)(C)C1CC(=O)N(F)C(Cl)C1 + hydrogen chloride, Cl → CC(C)(C)C1CCN(F)C(=O)C1 + chlorine, ClCl	129